Bond dissociation enthalpies (calculated, isolated molecules, 298.15 K, some bonds left out, machine-learned potential, ±0.02 eV)

**N#Cc1ccc(O)cn1**

| bond | radicals formed | bond dissociation enthalpy (eV) |
| --- | --- | --- |
| O-H | N#Cc1ccc([O])cn1 + [H] | 3.904 |
| C-H | N#Cc1ccc(O)[c]n1 + [H] | 4.641 |
| C-O | N#Cc1cc[c]cn1 + [OH] | 4.881 |
| C-H | N#Cc1c[c]c(O)cn1 + [H] | 4.942 |
| C-H | N#Cc1[c]cc(O)cn1 + [H] | 4.959 |
| C-C | [C]#N + Oc1cc[c]nc1 | 5.539 |

**CSN1CCN(N)CC1**

| bond | radicals formed | bond dissociation enthalpy (eV) |
| --- | --- | --- |
| C-S | [CH3] + NN1CCN([S])CC1 | 2.475 |
| N-S | C[S] + NN1CC[N]CC1 | 2.659 |
| N-N | CSN1CC[N]CC1 + [NH2] | 2.748 |
| N-H | CSN1CCN([NH])CC1 + [H] | 3.504 |
| C-H | CSN1[CH]CN(N)CC1 + [H] | 4.008 |
| C-H | [CH2]SN1CCN(N)CC1 + [H] | 4.033 |
| C-H | CSN1C[CH]N(N)CC1 + [H] | 4.081 |

**CC(=O)OOCC#N**

| bond | radicals formed | bond dissociation enthalpy (eV) |
| --- | --- | --- |
| O-O | CC([O])=O + N#CC[O] | 1.595 |
| C-O | CC(=O)O[O] + [CH2]C#N | 2.753 |
| C-O | C[C]=O + N#CCO[O] | 3.486 |
| C-H | [CH2]C(=O)OOCC#N + [H] | 4.294 |

**OCCCc1cscn1**

| bond | radicals formed | bond dissociation enthalpy (eV) |
| --- | --- | --- |
| C-C | [CH2]CO + [CH2]c1cscn1 | 3.525 |
| C-C | [CH2]O + [CH2]Cc1cscn1 | 3.887 |
| C-H | OCC[CH]c1cscn1 + [H] | 3.896 |
| C-H | O[CH]CCc1cscn1 + [H] | 4.069 |
| C-O | [OH] + [CH2]CCc1cscn1 | 4.186 |
| C-H | OC[CH]Cc1cscn1 + [H] | 4.323 |
| O-H | [O]CCCc1cscn1 + [H] | 4.620 |
| C-C | [CH2]CCO + [c]1cscn1 | 4.735 |
| C-H | OCCCc1cs[c]n1 + [H] | 4.869 |
| C-H | OCCCc1[c]scn1 + [H] | 5.161 |